Isomers (computed, gas phase, 298.15 K)

C15H18N2O5S (±4 kJ/mol):

isomer,ΔH relative to the lowest isomer listed (kJ/mol)
C#Cc1c[nH]c(CC(=O)[C@@H]2CCNC2)c1S(=O)(=O)CC(=O)OC,296.0
NCCO[C@@H]1[C@H](C=O)OC[C@]1(C=O)C(=O)Nc1ccc(S)cc1,187.9
Cc1cc(C(=O)Oc2ccc(OC(C)(C)CCO)nc2O)sn1,67.8
COC(=O)[C@@H]1CO[C@@]2(OC(=O)c3cncnc3C)CCS[C@H]2C1,32.2
NC(=O)[C@@H]1O[C@@H]2CCCN[C@@]2(Oc2cccc(C(=O)O)c2)CS1,0.0

C5H8N2O3 (±0.8 kJ/mol):

isomer,ΔH relative to the lowest isomer listed (kJ/mol)
CC(=O)C/N=C\C[N+](=O)[O-],7.7
CC(=O)C/N=C/C[N+](=O)[O-],0.0

C5H5BN6O2S (±1 kJ/mol):

isomer,ΔH relative to the lowest isomer listed (kJ/mol)
OB(O)c1nc(/N=N\c2cnc[nH]2)ns1,46.2
OB(O)c1nc(/N=N/c2cnc[nH]2)ns1,0.0

C11H22N2 (±1 kJ/mol):

isomer,ΔH relative to the lowest isomer listed (kJ/mol)
CC(C)(C)[C@@H]1CCC[C@H]2NCN[C@@H]12,6.6
CC(C)(C)[C@@H]1CCC[C@@H]2NCN[C@@H]21,2.9
CC(C)(C)[C@@H]1CCC[C@@H]2NCN[C@H]21,0.0